Proton affinities (calculated, isolated molecules, 298.15 K, machine-learned potential, ±0.02 eV):

CC(=O)C1CCC1[Si](C)(C)C

ion formed: atom | proton affinity (eV)
- CC(=[OH+])C1CCC1[Si](C)(C)C: O | 8.921

CC(=O)CC1CCC1 ((2-oxopropyl)cyclobutane)

- CC(=[OH+])CC1CCC1: O | 8.688